# Computed bond dissociation enthalpies (isolated molecules, 298.15 K, some bonds left out, ±0.03 eV)

## COCNC(=O)C(C=O)C[N+](=O)[O-]

bond,radicals formed,bond dissociation enthalpy (eV)
C-C,COCNC(=O)[CH]C[N+](=O)[O-] + [CH]=O (formyl radical),3.347
C-C,COCN[C]=O + O=C[CH]C[N+](=O)[O-],3.436
C-C,COCNC(=O)[CH]C=O + [CH2][N+](=O)[O-],3.488
C-O,C[O] (methoxy radical) + [CH2]NC(=O)C(C=O)C[N+](=O)[O-],3.577
C-O,[CH3] (methyl radical) + [O]CNC(=O)C(C=O)C[N+](=O)[O-],3.645
C-H,COCNC(=O)[C](C=O)C[N+](=O)[O-] + [H] (hydrogen atom),3.912
C-H,COCNC(=O)C([C]=O)C[N+](=O)[O-] + [H] (hydrogen atom),3.926
C-H,CO[CH]NC(=O)C(C=O)C[N+](=O)[O-] + [H] (hydrogen atom),4.051
C-H,COCNC(=O)C([CH][N+](=O)[O-])C=O + [H] (hydrogen atom),4.192
C-H,[CH2]OCNC(=O)C(C=O)C[N+](=O)[O-] + [H] (hydrogen atom),4.217
C-N,[CH2]OC + [NH]C(=O)C(C=O)C[N+](=O)[O-],4.235
C-N,COC[NH] + O=[C]C(C=O)C[N+](=O)[O-],4.316
N-H,COC[N]C(=O)C(C=O)C[N+](=O)[O-] + [H] (hydrogen atom),4.734

## CN(C(=O)Nc1c[nH]cn1)c1nsnc1NC1CCCCCC1

bond,radicals formed,bond dissociation enthalpy (eV)
C-N,[CH3] (methyl radical) + O=C([N]c1nsnc1NC1CCCCCC1)Nc1c[nH]cn1,2.932
C-N,C[N]c1nsnc1NC1CCCCCC1 + O=[C]Nc1c[nH]cn1,3.158
C-N,CN(C(=O)Nc1c[nH]cn1)c1nsnc1[NH] + [CH]1CCCCCC1,3.355
C-N,CN([C]=O)c1nsnc1NC1CCCCCC1 + [NH]c1c[nH]cn1,3.432
N-H,CN(C(=O)Nc1c[nH]cn1)c1nsnc1[N]C1CCCCCC1 + [H] (hydrogen atom),3.762
N-H,CN(C(=O)NC1=C[N]C=N1)c1nsnc1NC1CCCCCC1 + [H] (hydrogen atom),3.844
N-H,CN(C(=O)[N]c1c[nH]cn1)c1nsnc1NC1CCCCCC1 + [H] (hydrogen atom),3.894
C-H,CN(C(=O)Nc1c[nH]cn1)c1nsnc1N[C]1CCCCCC1 + [H] (hydrogen atom),3.993
C-H,[CH2]N(C(=O)Nc1c[nH]cn1)c1nsnc1NC1CCCCCC1 + [H] (hydrogen atom),4.144
C-H,CN(C(=O)Nc1c[nH]cn1)c1nsnc1NC1C[CH]CCCC1 + [H] (hydrogen atom),4.152
C-H,CN(C(=O)Nc1c[nH]cn1)c1nsnc1NC1CC[CH]CCC1 + [H] (hydrogen atom),4.171
C-H,CN(C(=O)Nc1c[nH]cn1)c1nsnc1NC1[CH]CCCCC1 + [H] (hydrogen atom),4.289
C-N,C[N]C(=O)Nc1c[nH]cn1 + [c]1nsnc1NC1CCCCCC1,4.353
C-N,CN(C(=O)Nc1c[nH]cn1)c1[c]nsn1 + [NH]C1CCCCCC1,4.594
C-N,CN(C([NH])=O)c1nsnc1NC1CCCCCC1 + [c]1c[nH]cn1,4.838
C-H,CN(C(=O)Nc1c[nH][c]n1)c1nsnc1NC1CCCCCC1 + [H] (hydrogen atom),5.109
C-H,CN(C(=O)Nc1[c][nH]cn1)c1nsnc1NC1CCCCCC1 + [H] (hydrogen atom),5.324

## CNC[Si](C)(C)C(NC)(OC)c1noc(F)n1

bond,radicals formed,bond dissociation enthalpy (eV)
C-O,CNC[Si](C)(C)[C](NC)c1noc(F)n1 + C[O] (methoxy radical),2.513
C-O,CNC[Si](C)(C)C([O])(NC)c1noc(F)n1 + [CH3] (methyl radical),2.941
C-Si,CNC[Si](C)C + CN[C](OC)c1noc(F)n1,2.951
C-N,CNC[Si](C)(C)[C](OC)c1noc(F)n1 + C[NH],2.984
C-N,CNC[Si](C)(C)C([NH])(OC)c1noc(F)n1 + [CH3] (methyl radical),3.358
C-N,C[NH] + [CH2][Si](C)(C)C(NC)(OC)c1noc(F)n1,3.368
C-N,[CH3] (methyl radical) + CNC(OC)(c1noc(F)n1)[Si](C)(C)C[NH],3.439
C-Si,[CH2]NC + CNC(OC)(c1noc(F)n1)[Si](C)C,3.491
C-H,CN[CH][Si](C)(C)C(NC)(OC)c1noc(F)n1 + [H] (hydrogen atom),3.618
N-H,C[N]C[Si](C)(C)C(NC)(OC)c1noc(F)n1 + [H] (hydrogen atom),3.863
C-H,[CH2]NC(OC)(c1noc(F)n1)[Si](C)(C)CNC + [H] (hydrogen atom),3.959
C-Si,CNC[Si](C)C(NC)(OC)c1noc(F)n1 + [CH3] (methyl radical),3.970
C-H,[CH2]NC[Si](C)(C)C(NC)(OC)c1noc(F)n1 + [H] (hydrogen atom),3.978
C-H,[CH2]OC(NC)(c1noc(F)n1)[Si](C)(C)CNC + [H] (hydrogen atom),4.031
N-H,C[N]C(OC)(c1noc(F)n1)[Si](C)(C)CNC + [H] (hydrogen atom),4.039
C-C,CNC[Si](C)(C)[C](NC)OC + Fc1n[c]no1,4.239
C-H,[CH2][Si](C)(CNC)C(NC)(OC)c1noc(F)n1 + [H] (hydrogen atom),4.365
C-F,CNC[Si](C)(C)C(NC)(OC)c1n[c]on1 + [F] (fluorine atom),5.681